Calculated positions (Å), relaxed molecules. Atoms in the order of the SMILES, hydrogens last

CC(C)[C@H]1C[C@@H]1CC(=O)O:

atom x y z
C1 1.314 -1.576 0.796
C2 1.108 -1.005 -0.602
C3 2.435 -0.830 -1.329
C4 0.357 0.301 -0.533
C5 -0.449 0.773 -1.712
C6 -1.138 0.303 -0.458
C7 -1.841 1.305 0.409
C8 -2.012 0.825 1.825
O9 -1.772 -0.280 2.234
O10 -2.499 1.802 2.621
H11 1.954 -0.914 1.383
H12 1.797 -2.553 0.753
H13 0.364 -1.676 1.322
H14 0.489 -1.705 -1.175
H15 3.074 -0.131 -0.785
H16 2.285 -0.434 -2.333
H17 2.969 -1.777 -1.407
H18 0.857 1.078 0.039
H19 -0.488 0.128 -2.577
H20 -0.471 1.831 -1.931
H21 -1.607 -0.670 -0.502
H22 -1.297 2.251 0.437
H23 -2.837 1.542 0.028
H24 -2.594 1.411 3.498

Bonds of each atom but hydrogen, with their lengths:
C1: C2 1.524, H11 1.092, H12 1.091, H13 1.090
C2: C1 1.524, C3 1.523, C4 1.508, H14 1.096
C3: C2 1.523, H15 1.092, H16 1.090, H17 1.090
C4: C2 1.508, C5 1.504, C6 1.497, H18 1.087
C5: C4 1.504, C6 1.506, H19 1.080, H20 1.081
C6: C4 1.497, C5 1.506, C7 1.500, H21 1.081
C7: C6 1.500, C8 1.505, H22 1.092, H23 1.092
C8: C7 1.505, O9 1.202, O10 1.351
O9: C8 1.202
O10: C8 1.351, H24 0.965

N#Cn1cccc1:

atom x y z
N1 0.921 1.223 -2.903
C2 0.597 0.789 -1.878
N3 0.223 0.289 -0.692
C4 -0.420 -0.927 -0.500
C5 -0.634 -1.068 0.838
C6 -0.109 0.090 1.492
C7 0.411 0.910 0.537
H8 -0.653 -1.553 -1.341
H9 -1.114 -1.909 1.307
H10 -0.116 0.290 2.548
H11 0.897 1.867 0.589

Bonds of each atom but hydrogen, with their lengths:
N1: C2 1.159
C2: N1 1.159, N3 1.340
N3: C2 1.340, C4 1.389, C7 1.390
C4: N3 1.389, C5 1.362, H8 1.074
C5: C4 1.362, C6 1.430, H9 1.076
C6: C5 1.430, C7 1.362, H10 1.075
C7: N3 1.390, C6 1.362, H11 1.075